# Bond lengths and angles of C(#CC1CC1)COc1ccccc1 (calculated, isolated molecules, atoms numbered as in the SMILES, hydrogens last)

bond: length (Å)
C1#C2: 1.208
C2-C3: 1.437
C3-C4: 1.512
C4-C5: 1.495
C1-C6: 1.462
C6-O7: 1.419
O7-C8: 1.364
C8:C9: 1.395
C9:C10: 1.385
C10:C11: 1.394
C11:C12: 1.386
C12:C13: 1.395
C5-C3: 1.512
C13:C8: 1.392

angle: value (degrees)
C2-C1-C6: 178.8
C1-C2-C3: 178.2
C2-C3-C4: 118.9
C2-C3-C5: 118.4
C4-C3-C5: 59.3
C3-C4-C5: 60.4
C4-C5-C3: 60.3
C1-C6-O7: 113.4
C6-O7-C8: 117.5
O7-C8-C9: 115.3
O7-C8-C13: 124.6
C9-C8-C13: 120.1
C8-C9-C10: 120.0
C9-C10-C11: 120.5